## Bond strengths of COOCc1cccs1, computed (gas phase, 298.15 K, some bonds left out, ±0.5 kcal/mol)

bond: radicals formed; bond dissociation enthalpy (kcal/mol)
- C-H: COOCc1cc[c]s1 + hydrogen atom, [H]; 117.5
- C-H: COOCc1[c]ccs1 + hydrogen atom, [H]; 115.6
- C-H: COOCc1c[c]cs1 + hydrogen atom, [H]; 115.5
- C-O: methyl radical, [CH3] + [O]OCc1cccs1; 68.2
- C-O: CO[O] + [CH2]c1cccs1; 53.9
- O-O: methoxy radical, C[O] + [O]Cc1cccs1; 40.2